# Bond lengths and angles, calculated (isolated molecules, atoms numbered as in the SMILES, hydrogens last)

## CP(C)[C@@]12[C@@H](N)[C@@H]3COC[C@@]31C[C@]2(C)CN

bond: length (Å)
C1-P2: 1.840
P2-C3: 1.840
P2-C4: 1.896
C4-C5: 1.603
C5-N6: 1.437
C5-C7: 1.587
C7-C8: 1.505
C8-O9: 1.421
O9-C10: 1.410
C10-C11: 1.569
C11-C12: 1.573
C12-C13: 1.592
C13-C14: 1.523
C13-C15: 1.536
C15-N16: 1.463
C11-C4: 1.525
C13-C4: 1.587
C11-C7: 1.593
C1-H17: 1.091
C1-H18: 1.087
C1-H19: 1.089
C3-H20: 1.090
C3-H21: 1.086
C3-H22: 1.090
C5-H23: 1.088
N6-H24: 1.011
N6-H25: 1.010
C7-H26: 1.085
C8-H27: 1.096
C8-H28: 1.088
C10-H29: 1.083
C10-H30: 1.101
C12-H31: 1.085
C12-H32: 1.090
C14-H33: 1.093
C14-H34: 1.090
C14-H35: 1.084
C15-H36: 1.087
C15-H37: 1.097
N16-H38: 1.012
N16-H39: 1.012

angle: value (degrees)
C1-P2-C3: 101.7
C1-P2-C4: 113.1
C3-P2-C4: 101.2
P2-C4-C5: 99.2
P2-C4-C11: 112.1
P2-C4-C13: 116.7
C5-C4-C11: 85.7
C5-C4-C13: 143.2
C11-C4-C13: 88.2
C4-C5-N6: 127.3
C4-C5-C7: 86.1
N6-C5-C7: 116.7
C5-C7-C8: 112.0
C5-C7-C11: 83.9

## CP(C)[C@@]12[C@@H](N)[C@H]3COC[C@]31C[C@]2(C)CN

bond: length (Å)
C1-P2: 1.841
P2-C3: 1.844
P2-C4: 1.845
C4-C5: 1.566
C5-N6: 1.450
C5-C7: 1.564
C7-C8: 1.520
C8-O9: 1.427
O9-C10: 1.426
C10-C11: 1.507
C11-C12: 1.520
C12-C13: 1.555
C13-C14: 1.522
C13-C15: 1.529
C15-N16: 1.458
C11-C4: 1.573
C13-C4: 1.610
C11-C7: 1.552
C1-H17: 1.089
C1-H18: 1.090
C1-H19: 1.090
C3-H20: 1.090
C3-H21: 1.089
C3-H22: 1.088
C5-H23: 1.088
N6-H24: 1.012
N6-H25: 1.012
C7-H26: 1.090
C8-H27: 1.095
C8-H28: 1.089
C10-H29: 1.098
C10-H30: 1.089
C12-H31: 1.092
C12-H32: 1.091
C14-H33: 1.087
C14-H34: 1.090
C14-H35: 1.093
C15-H36: 1.093
C15-H37: 1.091
N16-H38: 1.011
N16-H39: 1.013

angle: value (degrees)
C1-P2-C3: 99.0
C1-P2-C4: 100.4
C3-P2-C4: 106.9
P2-C4-C5: 125.0
P2-C4-C11: 120.8
P2-C4-C13: 112.7
C5-C4-C11: 89.9
C5-C4-C13: 113.7
C11-C4-C13: 86.3
C4-C5-N6: 116.1
C4-C5-C7: 89.4
N6-C5-C7: 118.6
C5-C7-C8: 117.3
C5-C7-C11: 90.8

## CP(C)[C@@]12C[C@@H](B(O)O)CC[C@@H]1N(C(=O)O)CN2

bond: length (Å)
C1-P2: 1.837
P2-C3: 1.835
P2-C4: 1.885
C4-C5: 1.524
C5-C6: 1.533
C6-B7: 1.579
B7-O8: 1.361
B7-O9: 1.369
C6-C10: 1.537
C10-C11: 1.520
C11-C12: 1.529
C12-N13: 1.455
N13-C14: 1.345
C14=O15: 1.214
C14-O16: 1.358
N13-C17: 1.473
C17-N18: 1.456
C12-C4: 1.545
N18-C4: 1.480
C1-H19: 1.090
C1-H20: 1.091
C1-H21: 1.089
C3-H22: 1.089
C3-H23: 1.089
C3-H24: 1.090
C5-H25: 1.091
C5-H26: 1.091
C6-H27: 1.099
O8-H28: 0.960
O9-H29: 0.957
C10-H30: 1.092
C10-H31: 1.095
C11-H32: 1.091
C11-H33: 1.094
C12-H34: 1.090
O16-H35: 0.963
C17-H36: 1.088
C17-H37: 1.088
N18-H38: 1.014

angle: value (degrees)
C1-P2-C3: 99.9
C1-P2-C4: 102.2
C3-P2-C4: 100.4
P2-C4-C5: 113.8
P2-C4-C12: 108.3
P2-C4-N18: 104.3
C5-C4-C12: 114.9
C5-C4-N18: 111.3
C12-C4-N18: 103.2
C4-C5-C6: 115.2
C5-C6-B7: 112.1
C5-C6-C10: 109.3
B7-C6-C10: 110.1
C6-B7-O8: 119.2

## CP(C)[C@@]12C[C@@H](B(O)O)CC[C@H]1N(C(=O)O)CN2

bond: length (Å)
C1-P2: 1.832
P2-C3: 1.837
P2-C4: 1.889
C4-C5: 1.528
C5-C6: 1.548
C6-B7: 1.586
B7-O8: 1.367
B7-O9: 1.368
C6-C10: 1.542
C10-C11: 1.537
C11-C12: 1.512
C12-N13: 1.454
N13-C14: 1.350
C14=O15: 1.212
C14-O16: 1.359
N13-C17: 1.479
C17-N18: 1.465
C12-C4: 1.532
N18-C4: 1.473
C1-H19: 1.090
C1-H20: 1.090
C1-H21: 1.088
C3-H22: 1.089
C3-H23: 1.090
C3-H24: 1.088
C5-H25: 1.097
C5-H26: 1.090
C6-H27: 1.099
O8-H28: 0.957
O9-H29: 0.960
C10-H30: 1.093
C10-H31: 1.094
C11-H32: 1.087
C11-H33: 1.092
C12-H34: 1.103
O16-H35: 0.963
C17-H36: 1.090
C17-H37: 1.086
N18-H38: 1.014

angle: value (degrees)
C1-P2-C3: 98.5
C1-P2-C4: 98.9
C3-P2-C4: 105.3
P2-C4-C5: 106.4
P2-C4-C12: 114.5
P2-C4-N18: 112.4
C5-C4-C12: 106.5
C5-C4-N18: 114.4
C12-C4-N18: 102.6
C4-C5-C6: 110.6
C5-C6-B7: 113.6
C5-C6-C10: 112.8
B7-C6-C10: 115.2
C6-B7-O8: 124.8

## CP(C)[C@@]12C[C@@H](Br)N[C@@H](C=O)[C@@H]1N[C@@H](C(=O)O)[C@@H]2C(=O)O

bond: length (Å)
C1-P2: 1.837
P2-C3: 1.835
P2-C4: 1.883
C4-C5: 1.538
C5-C6: 1.521
C6-Br7: 1.950
C6-N8: 1.438
N8-C9: 1.449
C9-C10: 1.510
C10=O11: 1.207
C9-C12: 1.530
C12-N13: 1.455
N13-C14: 1.454
C14-C15: 1.506
C15=O16: 1.200
C15-O17: 1.347
C14-C18: 1.555
C18-C19: 1.509
C19=O20: 1.204
C19-O21: 1.346
C12-C4: 1.555
C18-C4: 1.569
C1-H22: 1.090
C1-H23: 1.090
C1-H24: 1.090
C3-H25: 1.090
C3-H26: 1.089
C3-H27: 1.090
C5-H28: 1.089
C5-H29: 1.089
C6-H30: 1.092
N8-H31: 1.013
C9-H32: 1.105
C10-H33: 1.100
C12-H34: 1.092
N13-H35: 1.014
C14-H36: 1.092
O17-H37: 0.966
C18-H38: 1.091
O21-H39: 0.967

angle: value (degrees)
C1-P2-C3: 99.0
C1-P2-C4: 100.7
C3-P2-C4: 103.5
P2-C4-C5: 112.7
P2-C4-C12: 106.7
P2-C4-C18: 103.4
C5-C4-C12: 113.9
C5-C4-C18: 116.4
C12-C4-C18: 102.5
C4-C5-C6: 113.9
C5-C6-Br7: 108.8
C5-C6-N8: 109.0
Br7-C6-N8: 108.9
C6-N8-C9: 109.5

## CP(C)[C@@]12C[C@@H](Br)N[C@@H](C=O)[C@H]1N[C@H](C(=O)O)[C@@H]2C(=O)O

bond: length (Å)
C1-P2: 1.836
P2-C3: 1.839
P2-C4: 1.888
C4-C5: 1.550
C5-C6: 1.541
C6-Br7: 1.950
C6-N8: 1.438
N8-C9: 1.459
C9-C10: 1.512
C10=O11: 1.205
C9-C12: 1.539
C12-N13: 1.458
N13-C14: 1.463
C14-C15: 1.517
C15=O16: 1.201
C15-O17: 1.345
C14-C18: 1.556
C18-C19: 1.505
C19=O20: 1.205
C19-O21: 1.344
C12-C4: 1.535
C18-C4: 1.563
C1-H22: 1.090
C1-H23: 1.092
C1-H24: 1.087
C3-H25: 1.090
C3-H26: 1.091
C3-H27: 1.087
C5-H28: 1.090
C5-H29: 1.088
C6-H30: 1.088
N8-H31: 1.016
C9-H32: 1.099
C10-H33: 1.101
C12-H34: 1.099
N13-H35: 1.015
C14-H36: 1.092
O17-H37: 0.966
C18-H38: 1.086
O21-H39: 0.966

angle: value (degrees)
C1-P2-C3: 97.5
C1-P2-C4: 105.8
C3-P2-C4: 100.3
P2-C4-C5: 104.5
P2-C4-C12: 114.7
P2-C4-C18: 112.5
C5-C4-C12: 107.4
C5-C4-C18: 118.5
C12-C4-C18: 99.5
C4-C5-C6: 109.7
C5-C6-Br7: 108.6
C5-C6-N8: 116.1
Br7-C6-N8: 109.3
C6-N8-C9: 111.0